Reaction thermochemistry, computed (gas phase, 298.15 K, ±0.6 kcal/mol)

reaction: type, ΔH (kcal/mol)
NS(=O)(=O)C1CCC1 + ClCl (chlorine) ⇌ NS(=O)(=O)C1CC(Cl)C1 + Cl (hydrogen chloride): chlorination of a saturated carbon, -31.0
NS(=O)(=O)C1CCC1 + [H][H] (hydrogen) ⇌ CCC(C)S(N)(=O)=O: opening of the four-membered ring with hydrogen, -35.2
NS(=O)(=O)C1CCC1 + ClCl (chlorine) ⇌ NS(=O)(=O)C1CCC1Cl + Cl (hydrogen chloride): chlorination of a saturated carbon, -30.7
NS(=O)(=O)C1CCC1 + [H][H] (hydrogen) ⇌ CCCCS(N)(=O)=O: opening of the four-membered ring with hydrogen, -33.6